## Calculated conformers (gas phase, atoms numbered as in the SMILES, hydrogens last, from a machine-learned potential, ±0.004 eV)

### CC(=O)Nc1c(C(=O)NC(=O)Oc2cnccn2)ncc(Cl)c1F

conformer: shape, relative energy (eV)
1: C1-C2-N4-C5 -174°; C2-N4-C5-C6 129°; C5-C6-C7-O8 6°; C6-C7-N9-C10 -176°; C7-N9-C10-O11 -2°; hydrogen bond N4-H···O8 1.92 Å, 0.000
2: C1-C2-N4-C5 171°; C2-N4-C5-C6 -129°; C5-C6-C7-O8 -6°; C6-C7-N9-C10 176°; C7-N9-C10-O11 2°; hydrogen bond N4-H···O8 1.92 Å, 0.011
3: C1-C2-N4-C5 172°; C2-N4-C5-C6 -128°; C5-C6-C7-O8 -7°; C6-C7-N9-C10 180°; C7-N9-C10-O11 4°; hydrogen bond N4-H···O8 1.93 Å, 0.011
4: C1-C2-N4-C5 172°; C2-N4-C5-C6 -127°; C5-C6-C7-O8 -9°; C6-C7-N9-C10 -178°; C7-N9-C10-O11 5°; hydrogen bond N4-H···O8 1.91 Å; hydrogen bond N9-H···N18 1.87 Å, 0.117
5: C1-C2-N4-C5 0°; C2-N4-C5-C6 134°; C5-C6-C7-O8 10°; C6-C7-N9-C10 180°; C7-N9-C10-O11 172°; hydrogen bond N4-H···O8 1.96 Å, 0.222

### OCC(CO)c1ccc(C(F)(F)F)cc1

1: H16-O1-C2-C3 178°; O1-C2-C3-C4 -57°; C2-C3-C4-O5 74°; C3-C4-O5-H22 -50°; C2-C3-C6-C7 -113°; hydrogen bond O5-H···O1 1.98 Å, 0.000
2: H16-O1-C2-C3 75°; O1-C2-C3-C4 -43°; C2-C3-C4-O5 -45°; C3-C4-O5-H22 -71°; C2-C3-C6-C7 -47°, 0.028
3: H16-O1-C2-C3 61°; O1-C2-C3-C4 175°; C2-C3-C4-O5 -175°; C3-C4-O5-H22 -61°; C2-C3-C6-C7 119°, 0.036
4: H16-O1-C2-C3 178°; O1-C2-C3-C4 61°; C2-C3-C4-O5 -176°; C3-C4-O5-H22 -61°; C2-C3-C6-C7 -62°, 0.049
5: H16-O1-C2-C3 -177°; O1-C2-C3-C4 -56°; C2-C3-C4-O5 -170°; C3-C4-O5-H22 -65°; C2-C3-C6-C7 121°, 0.052

### CO[C@](O)(CC(F)(F)F)c1ccccc1

1: C1-O2-C3-O4 -58°; O2-C3-O4-H19 -63°; O2-C3-C5-C6 52°; C3-C5-C6-F7 163°; O2-C3-C10-C11 42°, 0.000
2: C1-O2-C3-O4 -63°; O2-C3-O4-H19 -66°; O2-C3-C5-C6 166°; C3-C5-C6-F7 -70°; O2-C3-C10-C11 -131°, 0.042
3: C1-O2-C3-O4 59°; O2-C3-O4-H19 69°; O2-C3-C5-C6 -60°; C3-C5-C6-F7 -64°; O2-C3-C10-C11 17°, 0.071
4: C1-O2-C3-O4 -56°; O2-C3-O4-H19 87°; O2-C3-C5-C6 -168°; C3-C5-C6-F7 -171°; O2-C3-C10-C11 -149°, 0.102
5: C1-O2-C3-O4 60°; O2-C3-O4-H19 67°; O2-C3-C5-C6 -166°; C3-C5-C6-F7 71°; O2-C3-C10-C11 -146°, 0.120

### N#C[C@H]1C[C@H]1NC(=O)O

1: C4-C5-N6-C7 -69°; C5-N6-C7-O8 4°; N6-C7-O9-H15 -179°, 0.000
2: C4-C5-N6-C7 150°; C5-N6-C7-O8 4°; N6-C7-O9-H15 179°, 0.015
3: C4-C5-N6-C7 148°; C5-N6-C7-O8 175°; N6-C7-O9-H15 -177°, 0.062
4: C4-C5-N6-C7 -76°; C5-N6-C7-O8 -176°; N6-C7-O9-H15 180°, 0.064
5: C4-C5-N6-C7 -82°; C5-N6-C7-O8 5°; N6-C7-O9-H15 -12°, 0.280

### C=C(/C=C\CN)N(C)C

1: C1-C2-C3-C4 -46°; C3-C4-C5-N6 -138°; C4-C5-N6-H16 68°; C1-C2-N7-C8 1°, 0.000
2: C1-C2-C3-C4 55°; C3-C4-C5-N6 -115°; C4-C5-N6-H16 68°; C1-C2-N7-C8 -138°, 0.022
3: C1-C2-C3-C4 54°; C3-C4-C5-N6 -110°; C4-C5-N6-H16 -58°; C1-C2-N7-C8 -2°, 0.022
4: C1-C2-C3-C4 67°; C3-C4-C5-N6 129°; C4-C5-N6-H16 -68°; C1-C2-N7-C8 148°, 0.075
5: C1-C2-C3-C4 75°; C3-C4-C5-N6 -110°; C4-C5-N6-H16 -58°; C1-C2-N7-C8 147°, 0.079

### CC(=O)[C@H](c1ccccc1)c1ccncc1

1: C1-C2-C4-C5 -82°; C2-C4-C5-C6 144°; C2-C4-C11-C12 70°, 0.000
2: C1-C2-C4-C5 -81°; C2-C4-C5-C6 -40°; C2-C4-C11-C12 66°, 0.001
3: C1-C2-C4-C5 51°; C2-C4-C5-C6 -89°; C2-C4-C11-C12 166°, 0.023
4: C1-C2-C4-C5 69°; C2-C4-C5-C6 -157°; C2-C4-C11-C12 -94°, 0.035